# Conformers, computed (isolated molecules, atoms numbered as in the SMILES, hydrogens last, ±0.4 kJ/mol)

## C[S@](=O)[P@H]C[SiH3]

conformer: shape | energy above the lowest (kJ/mol)
1: C1-S2-P4-C5 160°; S2-P4-C5-Si6 -158° | 0.0
2: C1-S2-P4-C5 160°; S2-P4-C5-Si6 79° | 3.4
3: C1-S2-P4-C5 170°; S2-P4-C5-Si6 -45° | 5.8

## C[S@](=O)[P@@H]C[SiH3]

1: C1-S2-P4-C5 82°; S2-P4-C5-Si6 142° | 0.0
2: C1-S2-P4-C5 89°; S2-P4-C5-Si6 -107° | 7.0
3: C1-S2-P4-C5 77°; S2-P4-C5-Si6 43° | 7.5
4: C1-S2-P4-C5 176°; S2-P4-C5-Si6 175° | 11.5
5: C1-S2-P4-C5 -177°; S2-P4-C5-Si6 -89° | 18.2

## CP(C)[C@H]1C(=O)NC(=O)[C@@H]1F

conformer: shape; energy above the lowest (kJ/mol)
1: C1-P2-C4-C5 -40°; 0.0
2: C1-P2-C4-C5 73°; 2.3
3: C1-P2-C4-C5 -63°; 8.7